Isomers of C11H10N6O5S, computed (gas phase, 298.15 K, ±0.014 eV)

isomer: relative enthalpy (eV)
- CC(=O)N/C(=N/O)[C@@]12c3nnsc3C[C@]1(C)O[C@@]2(C#N)[N+](=O)[O-]: 0.000
- CC(=O)N/C(=N/O)[C@@]12c3nnsc3C[C@]1(C)O[C@]2(C#N)[N+](=O)[O-]: 0.140
- CC(=O)N/C(=N/O)[C@@]12c3nnsc3C[C@@]1(C)O[C@@]2(C#N)[N+](=O)[O-]: 2.521